Arch cut from silver, Ag34, calculated

Root-mean-square spreads of the atoms along three axes (Å): as cut 5.7 × 3.5 × 1.0, relaxed 3.3 × 2.2 × 1.6

Energy released: 15.6 eV, error not measured

---

Bracelet cut from cubic boron nitride, B7H20N7, heated, 1.5 ps at each temperature

temperature (K)	bonds left from before heating	pieces	outcome
300	100%	1	holds its shape
700	100%	1	holds its shape
1100	100%	1	holds its shape
1600	95%	1	bends but holds
2200	79%	3	loses a piece

Pieces at the end of 2200 K: B5H12N5, BH5N2 and BH3

---

Cup cut from zinc sulfide, Zn17S17, heated, 1.5 ps at each temperature

| temperature (K) | bonds left from before heating | pieces | outcome |
| --- | --- | --- | --- |
| 300 | 98% | 1 | bends but holds |
| 700 | 98% | 1 | bends but holds |
| 1100 | 90% | 1 | bends but holds |
| 1600 | 92% | 1 | bends but holds |
| 2200 | 64% | 1 | loses its order |

---

Spiral cut from gold, Au46

Root-mean-square spreads of the atoms along three axes (Å): as cut 4.6 × 4.4 × 3.7, relaxed 2.9 × 2.5 × 2.2

Energy released: 46.1 eV, error not measured